Electron affinities of radicals (computed, isolated molecules, 298.15 K, ±0.5 kcal/mol)

radical: anion | electron affinity (kcal/mol)
[O]C(=O)C1CCC(S)CC1: O=C([O-])C1CCC(S)CC1 | 83.0
O=C(O)[C]1CCC(S)CC1: O=C(O)[C-]1CCC(S)CC1 | 41.2
O=C(O)C1CCC([S])CC1: O=C(O)C1CCC([S-])CC1 | 52.1